Computed geometry and vibrations (isolated molecules, Å, at the energy minimum)

COB(O)[C@H]1CC[C@]2(OC)C[C@H](F)CC[C@@]12NC(C)=O, C13H23BFNO4:

43
COB(O)[C@H]1CC[C@]2(OC)C[C@H](F)CC[C@@]12NC(C)=O
C 3.2189 2.3641 2.1954
O 2.7175 1.5756 1.1232
B 1.4843 1.8565 0.6295
O 0.7610 2.8835 1.1562
C 0.8893 1.0227 -0.5728
C 1.8338 0.0874 -1.3634
C 0.9879 -1.1471 -1.6990
C 0.1627 -1.2937 -0.4317
O 1.0336 -1.5137 0.6862
C 1.9176 -2.6086 0.5776
C -0.9600 -2.3191 -0.3643
C -1.6116 -2.2378 1.0089
F -2.7413 -3.0611 1.0016
C -2.0428 -0.8326 1.3875
C -0.9275 0.2093 1.2349
C -0.3495 0.1473 -0.1846
N -1.4331 0.4524 -1.1314
C -1.9949 1.6781 -1.2042
C -3.1103 1.8370 -2.2054
O -1.6232 2.6252 -0.5159
H 4.2294 2.0246 2.4033
H 3.2337 3.4192 1.9282
H 2.6026 2.2414 3.0846
H -0.0836 2.9742 0.6901
H 0.5115 1.7791 -1.2621
H 2.6854 -0.1967 -0.7478
H 2.2209 0.5733 -2.2572
H 0.3263 -0.9519 -2.5455
H 1.5699 -2.0356 -1.9387
H 1.4080 -3.5237 0.2661
H 2.3339 -2.7608 1.5695
H 2.7348 -2.4040 -0.1166
H -1.7197 -2.1447 -1.1289
H -0.5831 -3.3273 -0.5371
H -0.9372 -2.6443 1.7610
H -2.4091 -0.8411 2.4135
H -2.8876 -0.5634 0.7500
H -0.1286 0.0241 1.9499
H -1.3315 1.1980 1.4344
H -1.8268 -0.2746 -1.7002
H -3.3635 0.9105 -2.7165
H -2.8095 2.5817 -2.9393
H -3.9886 2.2167 -1.6888

Harmonic vibrations (cm^-1): 42, 54, 63, 73, 81, 97, 109, 118, 122, 138, 152, 176, 197, 202, 248, 273, 274, 288, 302, 327, 354, 363, 378, 390, 399, 417, 429, 472, 496, 513, 526, 559, 616, 651, 657, 661, 726, 736, 791, 802, 818, 867, 871, 893, 947, 955, 961, 992, 1002, 1016, 1032, 1040, 1047, 1062, 1074, 1085, 1118, 1124, 1131, 1148, 1156, 1164, 1176, 1184, 1190, 1198, 1217, 1224, 1231, 1247, 1268, 1277, 1284, 1305, 1316, 1329, 1342, 1348, 1362, 1378, 1388, 1401, 1409, 1414, 1420, 1473, 1479, 1489, 1490, 1493, 1500, 1501, 1508, 1508, 1510, 1516, 1519, 1524, 1546, 1710, 3015, 3044, 3047, 3050, 3054, 3056, 3062, 3070, 3076, 3081, 3089, 3097, 3105, 3108, 3118, 3119, 3136, 3141, 3142, 3143, 3146, 3652, 3684
Zero-point energy: 967 kJ/mol
Entropy at 298.15 K (vibrations below 60 cm^-1 counted as 60): 616.8 J/(mol K)
Rotational constants (GHz): 0.408, 0.319, 0.238

COB(O)[C@H]1CCCC[C@@H](C(=O)O)C1, C9H17BO4:

31
COB(O)[C@H]1CCCC[C@@H](C(=O)O)C1
C 1.5800 1.0042 -4.0478
O 1.4958 1.0212 -2.6277
B 1.0315 -0.0728 -1.9733
O 0.6428 -1.1470 -2.7283
C 0.9965 -0.0596 -0.3873
C 0.8078 1.3551 0.1817
C -0.6499 1.8088 0.2932
C -1.2896 1.4354 1.6291
C -1.5576 -0.0473 1.8609
C -0.3513 -0.9784 1.6314
C -0.7184 -2.3263 2.1991
O -1.0838 -3.2858 1.5694
O -0.6282 -2.3459 3.5474
C 0.0055 -1.1046 0.1494
H 0.5936 0.8816 -4.4912
H 2.2183 0.1918 -4.3900
H 2.0022 1.9552 -4.3574
H 0.3069 -1.8735 -2.2026
H 2.0010 -0.3849 -0.0834
H 1.3630 2.0479 -0.4488
H 1.2573 1.4195 1.1766
H -1.2398 1.4085 -0.5377
H -0.6909 2.8947 0.1975
H -0.6411 1.8069 2.4278
H -2.2402 1.9620 1.7359
H -2.3588 -0.3853 1.1975
H -1.9164 -0.1753 2.8835
H 0.4995 -0.6097 2.2096
H -0.9196 -3.2243 3.8219
H 0.4153 -2.1024 -0.0225
H -0.9315 -1.0696 -0.4139

Harmonic vibrations (cm^-1): 24, 40, 55, 79, 86, 127, 141, 164, 207, 246, 257, 272, 289, 313, 381, 428, 445, 488, 527, 546, 573, 599, 650, 677, 740, 747, 810, 838, 865, 887, 904, 966, 981, 993, 1013, 1046, 1069, 1081, 1099, 1122, 1139, 1165, 1171, 1190, 1212, 1233, 1237, 1251, 1272, 1294, 1317, 1327, 1339, 1360, 1370, 1387, 1390, 1395, 1402, 1415, 1428, 1489, 1493, 1497, 1505, 1510, 1512, 1518, 1519, 1808, 2979, 3014, 3020, 3020, 3024, 3027, 3047, 3052, 3064, 3067, 3071, 3084, 3095, 3122, 3148, 3770, 3880
Zero-point energy: 702 kJ/mol
Entropy at 298.15 K (vibrations below 60 cm^-1 counted as 60): 511.2 J/(mol K)
Rotational constants (GHz): 1.166, 0.375, 0.307

COB(O)[C@H]1Cc2nsnc2[C@H](S(N)(=O)=O)[C@]1(O)C(C)(C)C, C11H20BN3O5S2:

42
COB(O)[C@H]1Cc2nsnc2[C@H](S(N)(=O)=O)[C@]1(O)C(C)(C)C
C -2.9464 -1.7678 -2.5267
O -1.7100 -1.3818 -1.9308
B -1.4786 -1.6394 -0.6111
O -2.4134 -2.3539 0.0762
C -0.0841 -1.1596 -0.0292
C 0.9757 -2.0038 -0.7982
C 2.2690 -1.3062 -1.0361
N 3.2432 -1.8231 -1.7629
S 4.4322 -0.7121 -1.8263
N 3.7349 0.4599 -0.9299
C 2.5503 -0.0011 -0.5668
C 1.5920 0.7626 0.2891
S 2.1098 0.4777 2.0079
N 3.6860 0.8816 2.0562
O 2.0240 -0.9297 2.2345
O 1.4641 1.4106 2.8734
C 0.1332 0.3711 -0.1443
O 0.1809 0.7457 -1.5229
C -0.9871 1.2150 0.5723
C -0.5331 2.6716 0.7235
C -2.2639 1.2600 -0.2811
C -1.3969 0.6470 1.9365
H -2.8705 -1.5619 -3.5894
H -3.7677 -1.1932 -2.1002
H -3.1353 -2.8266 -2.3666
H -2.1742 -2.5035 0.9913
H -0.0038 -1.4094 1.0280
H 0.5982 -2.3029 -1.7765
H 1.1647 -2.9217 -0.2407
H 1.7301 1.8291 0.1201
H 4.2601 0.3951 1.3819
H 3.8245 1.8818 2.0291
H -0.4970 0.2350 -1.9828
H -1.3800 3.2751 1.0502
H 0.2521 2.7842 1.4661
H -0.1933 3.0674 -0.2345
H -2.7481 0.2905 -0.3874
H -2.9809 1.9066 0.2250
H -2.0784 1.6735 -1.2701
H -1.9594 -0.2798 1.8222
H -0.5627 0.4736 2.6069
H -2.0603 1.3626 2.4242

Harmonic vibrations (cm^-1): 26, 38, 55, 77, 83, 94, 100, 122, 153, 167, 172, 194, 206, 210, 216, 242, 262, 271, 283, 290, 297, 302, 309, 318, 340, 347, 366, 391, 416, 462, 471, 480, 497, 521, 533, 559, 564, 577, 584, 640, 643, 672, 692, 710, 716, 760, 817, 826, 832, 850, 861, 877, 899, 949, 950, 956, 965, 984, 989, 999, 1053, 1059, 1064, 1091, 1103, 1125, 1190, 1192, 1199, 1214, 1220, 1226, 1248, 1251, 1256, 1277, 1286, 1312, 1342, 1369, 1391, 1396, 1407, 1409, 1412, 1414, 1437, 1467, 1485, 1489, 1498, 1502, 1507, 1511, 1517, 1520, 1527, 1536, 1541, 1601, 3038, 3043, 3047, 3049, 3054, 3084, 3099, 3104, 3105, 3111, 3114, 3128, 3137, 3149, 3158, 3176, 3532, 3642, 3736, 3883
Zero-point energy: 881 kJ/mol
Entropy at 298.15 K (vibrations below 60 cm^-1 counted as 60): 649.7 J/(mol K)
Rotational constants (GHz): 0.343, 0.234, 0.173